**Conformers (computed, gas phase, atoms numbered as in the SMILES, hydrogens last, machine-learned potential, ±0.4 kJ/mol)**

O=C(Nc1cccc2ccncc12)NC1CC1

conformer,shape,ΔE (kJ/mol)
1,O1-C2-N3-C4 0°; C2-N3-C4-C5 3°; O1-C2-N14-C15 -162°; C2-N14-C15-C16 -83°,0.0
2,O1-C2-N3-C4 13°; C2-N3-C4-C5 115°; O1-C2-N14-C15 164°; C2-N14-C15-C16 85°,9.5
3,O1-C2-N3-C4 177°; C2-N3-C4-C5 -46°; O1-C2-N14-C15 9°; C2-N14-C15-C16 -151°,11.1
4,O1-C2-N3-C4 2°; C2-N3-C4-C5 19°; O1-C2-N14-C15 -7°; C2-N14-C15-C16 84°,11.2

Nc1ccc(NC(=O)NCl)cc1

conformer,shape,ΔE (kJ/mol)
1,H13-N1-C2-C3 27°; C4-C5-N6-C7 -8°; C5-N6-C7-O8 1°; N6-C7-N9-Cl10 30°,0.0
2,H13-N1-C2-C3 -157°; C4-C5-N6-C7 117°; C5-N6-C7-O8 -178°; N6-C7-N9-Cl10 -163°,13.1
3,H13-N1-C2-C3 -27°; C4-C5-N6-C7 42°; C5-N6-C7-O8 -158°; N6-C7-N9-Cl10 47°,14.3
4,H13-N1-C2-C3 -29°; C4-C5-N6-C7 168°; C5-N6-C7-O8 0°; N6-C7-N9-Cl10 -171°,15.6

CO[C@@H](C=O)Cc1ccccc1

conformer,shape,ΔE (kJ/mol)
1,C1-O2-C3-C4 75°; O2-C3-C4-O5 -156°; O2-C3-C6-C7 68°; C3-C6-C7-C8 96°,0.0
2,C1-O2-C3-C4 163°; O2-C3-C4-O5 178°; O2-C3-C6-C7 -59°; C3-C6-C7-C8 83°,2.0
3,C1-O2-C3-C4 73°; O2-C3-C4-O5 4°; O2-C3-C6-C7 69°; C3-C6-C7-C8 98°,2.6
4,C1-O2-C3-C4 73°; O2-C3-C4-O5 -122°; O2-C3-C6-C7 180°; C3-C6-C7-C8 101°,3.1

C[C@@](CCO[C@@H]1CCCSC1)(CC(F)(F)F)c1ccccc1

conformer,shape,ΔE (kJ/mol)
1,C1-C2-C3-C4 -73°; C2-C3-C4-O5 70°; C3-C4-O5-C6 -174°; C4-O5-C6-C7 -154°; C1-C2-C12-C13 -71°; O5 on C6 axial,0.0
2,C1-C2-C3-C4 67°; C2-C3-C4-O5 -67°; C3-C4-O5-C6 -166°; C4-O5-C6-C7 -63°; C1-C2-C12-C13 180°; O5 on C6 axial,11.9
3,C1-C2-C3-C4 169°; C2-C3-C4-O5 58°; C3-C4-O5-C6 -172°; C4-O5-C6-C7 -70°; C1-C2-C12-C13 -56°; O5 on C6 axial,13.2
4,C1-C2-C3-C4 -82°; C2-C3-C4-O5 62°; C3-C4-O5-C6 -172°; C4-O5-C6-C7 -157°; C1-C2-C12-C13 54°,17.8
5,C1-C2-C3-C4 -171°; C2-C3-C4-O5 -66°; C3-C4-O5-C6 -174°; C4-O5-C6-C7 -156°; C1-C2-C12-C13 -51°,22.2

CN(/C=C/Br)CCCl

conformer,shape,ΔE (kJ/mol)
1,C1-N2-C3-C4 -6°; C1-N2-C6-C7 -70°; N2-C6-C7-Cl8 180°,0.0
2,C1-N2-C3-C4 3°; C1-N2-C6-C7 81°; N2-C6-C7-Cl8 -70°,1.6
3,C1-N2-C3-C4 -156°; C1-N2-C6-C7 73°; N2-C6-C7-Cl8 178°,4.1
4,C1-N2-C3-C4 -162°; C1-N2-C6-C7 84°; N2-C6-C7-Cl8 -72°,5.6
5,C1-N2-C3-C4 -156°; C1-N2-C6-C7 57°; N2-C6-C7-Cl8 61°,12.0

CN(/C=C\Br)CCCl

conformer,shape,ΔE (kJ/mol)
1,C1-N2-C3-C4 -173°; C1-N2-C6-C7 90°; N2-C6-C7-Cl8 -71°,0.0
2,C1-N2-C3-C4 164°; C1-N2-C6-C7 -77°; N2-C6-C7-Cl8 178°,0.2
3,C1-N2-C3-C4 8°; C1-N2-C6-C7 74°; N2-C6-C7-Cl8 180°,2.1
4,C1-N2-C3-C4 -6°; C1-N2-C6-C7 91°; N2-C6-C7-Cl8 -67°,4.8
5,C1-N2-C3-C4 162°; C1-N2-C6-C7 49°; N2-C6-C7-Cl8 58°,6.6